Calculated conformers (isolated molecules, atoms numbered as in the SMILES, hydrogens last, ±0.004 eV)

C#CC[C@@H]1C[C@H]1/C=C/[Si](C)(C)C

{"conformer": "1", "shape": "C2-C3-C4-C5 -85°; C5-C6-C7-C8 -12°; C7-C8-Si9-C10 -119°", "delta_e_ev": 0.000}
{"conformer": "2", "shape": "C2-C3-C4-C5 155°; C5-C6-C7-C8 93°; C7-C8-Si9-C10 121°", "delta_e_ev": 0.006}
{"conformer": "3", "shape": "C2-C3-C4-C5 153°; C5-C6-C7-C8 28°; C7-C8-Si9-C10 63°", "delta_e_ev": 0.050}
{"conformer": "4", "shape": "C2-C3-C4-C5 -84°; C5-C6-C7-C8 34°; C7-C8-Si9-C10 -179°", "delta_e_ev": 0.054}
{"conformer": "5", "shape": "C2-C3-C4-C5 36°; C5-C6-C7-C8 146°; C7-C8-Si9-C10 -119°", "delta_e_ev": 0.073}

C#CC[C@@H]1C[C@H]1/C=C\[Si](C)(C)C

{"conformer": "1", "shape": "C2-C3-C4-C5 37°; C5-C6-C7-C8 -149°; C7-C8-Si9-C10 -59°", "delta_e_ev": 0.000}
{"conformer": "2", "shape": "C2-C3-C4-C5 150°; C5-C6-C7-C8 -149°; C7-C8-Si9-C10 61°", "delta_e_ev": 0.023}
{"conformer": "3", "shape": "C2-C3-C4-C5 -84°; C5-C6-C7-C8 -147°; C7-C8-Si9-C10 62°", "delta_e_ev": 0.038}
{"conformer": "4", "shape": "C2-C3-C4-C5 146°; C5-C6-C7-C8 -163°; C7-C8-Si9-C10 20°", "delta_e_ev": 0.050}
{"conformer": "5", "shape": "C2-C3-C4-C5 37°; C5-C6-C7-C8 154°; C7-C8-Si9-C10 163°", "delta_e_ev": 0.102}

O=[N+]([O-])[C@@H](O)/C=C\Cl

{"conformer": "1", "shape": "O1-N2-C4-O5 153°; N2-C4-O5-H10 42°; N2-C4-C6-C7 107°", "delta_e_ev": 0.000}
{"conformer": "2", "shape": "O1-N2-C4-O5 -28°; N2-C4-O5-H10 65°; N2-C4-C6-C7 -87°", "delta_e_ev": 0.056}

O[SiH2]OCC1CCC1

{"conformer": "1", "shape": "H9-O1-Si2-O3 -68°; O1-Si2-O3-C4 -66°; Si2-O3-C4-C5 174°; O3-C4-C5-C6 52°", "delta_e_ev": 0.000}
{"conformer": "2", "shape": "H9-O1-Si2-O3 68°; O1-Si2-O3-C4 67°; Si2-O3-C4-C5 -173°; O3-C4-C5-C6 176°", "delta_e_ev": 0.014}
{"conformer": "3", "shape": "H9-O1-Si2-O3 68°; O1-Si2-O3-C4 67°; Si2-O3-C4-C5 138°; O3-C4-C5-C6 170°", "delta_e_ev": 0.019}
{"conformer": "4", "shape": "H9-O1-Si2-O3 106°; O1-Si2-O3-C4 -63°; Si2-O3-C4-C5 -175°; O3-C4-C5-C6 -52°", "delta_e_ev": 0.031}
{"conformer": "5", "shape": "H9-O1-Si2-O3 94°; O1-Si2-O3-C4 -68°; Si2-O3-C4-C5 -166°; O3-C4-C5-C6 173°", "delta_e_ev": 0.043}

C#Cc1cccc(B(O)O)c1O

{"conformer": "1", "shape": "C6-C7-B8-O9 180°; C7-B8-O9-H17 -180°; C7-B8-O10-H18 0°; C7-C11-O12-H19 0°; hydrogen bond O12-H···O9 1.81 Å", "delta_e_ev": 0.000}
{"conformer": "2", "shape": "C6-C7-B8-O9 0°; C7-B8-O9-H17 -179°; C7-B8-O10-H18 -179°; C7-C11-O12-H19 0°; hydrogen bond O12-H···O10 1.84 Å", "delta_e_ev": 0.106}

O=C(NCN[C@@H]1CCCN1CCO)[C@@H]1CCC[C@@H]2CCC[C@@H]2C1

{"conformer": "1", "shape": "O1-C2-N3-C4 3°; C2-N3-C4-N5 66°; N3-C4-N5-C6 56°; C4-N5-C6-C7 -87°; C9-N10-C11-C12 -74°; hydrogen bond O13-H···N10 2.22 Å", "delta_e_ev": 0.000}
{"conformer": "2", "shape": "O1-C2-N3-C4 9°; C2-N3-C4-N5 101°; N3-C4-N5-C6 -63°; C4-N5-C6-C7 -136°; C9-N10-C11-C12 143°; hydrogen bond N3-H···O13 2.25 Å; hydrogen bond O13-H···N5 1.86 Å", "delta_e_ev": 0.002}
{"conformer": "3", "shape": "O1-C2-N3-C4 7°; C2-N3-C4-N5 99°; N3-C4-N5-C6 -76°; C4-N5-C6-C7 -66°; C9-N10-C11-C12 -75°", "delta_e_ev": 0.089}
{"conformer": "4", "shape": "O1-C2-N3-C4 14°; C2-N3-C4-N5 96°; N3-C4-N5-C6 -79°; C4-N5-C6-C7 -65°; C9-N10-C11-C12 -76°", "delta_e_ev": 0.157}
{"conformer": "5", "shape": "O1-C2-N3-C4 -19°; C2-N3-C4-N5 -78°; N3-C4-N5-C6 -87°; C4-N5-C6-C7 -180°; C9-N10-C11-C12 -69°; hydrogen bond N3-H···O13 2.08 Å", "delta_e_ev": 0.172}